Bond strengths (computed, gas phase, 298.15 K, some bonds left out, machine-learned potential, ±0.02 eV)

C=CCSC(C)=O

bond,radicals formed,bond dissociation enthalpy (eV)
C-C,[CH]=C + [CH2]SC(C)=O,4.108
C-S,[CH2]C=C + CC(=O)[S],2.730
C-S,C=CC[S] + C[C]=O,3.287
C-C,C=CCS[C]=O + [CH3],3.615
C-H,[CH]=CCSC(C)=O + [H],4.829
C-H,C=[C]CSC(C)=O + [H],4.682
C-H,[CH2]C(=O)SCC=C + [H],4.211

CC#CCC(=O)SCCC(C)=O

bond,radicals formed,bond dissociation enthalpy (eV)
C-C,[CH3] + [C]#CCC(=O)SCCC(C)=O,5.463
C-C,[C]#CC + [CH2]C(=O)SCCC(C)=O,5.064
C-C,[CH2]C#CC + CC(=O)CCS[C]=O,3.031
C-S,CC#CC[C]=O + CC(=O)CC[S],3.293
C-S,CC#CCC(=O)[S] + [CH2]CC(C)=O,3.292
C-C,[CH2]SC(=O)CC#CC + [CH2]C(C)=O,3.383
C-C,[CH2]CSC(=O)CC#CC + C[C]=O,3.625
C-C,CC#CCC(=O)SCC[C]=O + [CH3],3.692
C-H,[CH2]C#CCC(=O)SCCC(C)=O + [H],3.932
C-H,CC#C[CH]C(=O)SCCC(C)=O + [H],3.598
C-H,CC#CCC(=O)S[CH]CC(C)=O + [H],4.192
C-H,CC#CCC(=O)SC[CH]C(C)=O + [H],3.982
C-H,[CH2]C(=O)CCSC(=O)CC#CC + [H],4.176

CC#CCC(=O)SCN

bond,radicals formed,bond dissociation enthalpy (eV)
C-C,[CH3] + [C]#CCC(=O)SCN,5.481
C-C,[C]#CC + [CH2]C(=O)SCN,5.065
C-C,[CH2]C#CC + NCS[C]=O,3.004
C-S,CC#CC[C]=O + NC[S],3.312
C-S,CC#CCC(=O)[S] + [CH2]N,3.060
C-N,[CH2]SC(=O)CC#CC + [NH2],3.526
C-H,[CH2]C#CCC(=O)SCN + [H],3.950
C-H,CC#C[CH]C(=O)SCN + [H],3.599
C-H,CC#CCC(=O)S[CH]N + [H],3.973
N-H,CC#CCC(=O)SC[NH] + [H],4.445

CC#CCC(=O)SCc1ccc(Cl)cc1

bond,radicals formed,bond dissociation enthalpy (eV)
C-C,[CH3] + [C]#CCC(=O)SCc1ccc(Cl)cc1,5.495
C-C,[C]#CC + [CH2]C(=O)SCc1ccc(Cl)cc1,5.127
C-C,[CH2]C#CC + O=[C]SCc1ccc(Cl)cc1,3.080
C-S,CC#CC[C]=O + [S]Cc1ccc(Cl)cc1,3.373
C-S,CC#CCC(=O)[S] + [CH2]c1ccc(Cl)cc1,2.791
C-C,[CH2]SC(=O)CC#CC + Clc1cc[c]cc1,4.253
C-Cl,CC#CCC(=O)SCc1cc[c]cc1 + [Cl],4.214
C-H,[CH2]C#CCC(=O)SCc1ccc(Cl)cc1 + [H],3.958
C-H,CC#C[CH]C(=O)SCc1ccc(Cl)cc1 + [H],3.617
C-H,CC#CCC(=O)S[CH]c1ccc(Cl)cc1 + [H],3.686
C-H,CC#CCC(=O)SCc1[c]cc(Cl)cc1 + [H],4.944
C-H,CC#CCC(=O)SCc1c[c]c(Cl)cc1 + [H],4.960

CC#CCSC(=O)Cc1ccc([N+](=O)[O-])cc1

bond,radicals formed,bond dissociation enthalpy (eV)
C-C,[CH3] + [C]#CCSC(=O)Cc1ccc([N+](=O)[O-])cc1,5.494
C-C,[C]#CC + [CH2]SC(=O)Cc1ccc([N+](=O)[O-])cc1,5.067
C-S,[CH2]C#CC + O=C([S])Cc1ccc([N+](=O)[O-])cc1,2.825
C-S,CC#CC[S] + O=[C]Cc1ccc([N+](=O)[O-])cc1,3.326
C-C,CC#CCS[C]=O + [CH2]c1ccc([N+](=O)[O-])cc1,3.013
C-C,[CH2]C(=O)SCC#CC + O=[N+]([O-])c1cc[c]cc1,4.260
C-H,[CH2]C#CCSC(=O)Cc1ccc([N+](=O)[O-])cc1 + [H],3.961
C-H,CC#C[CH]SC(=O)Cc1ccc([N+](=O)[O-])cc1 + [H],3.662
C-H,CC#CCSC(=O)[CH]c1ccc([N+](=O)[O-])cc1 + [H],3.648
C-H,CC#CCSC(=O)Cc1[c]cc([N+](=O)[O-])cc1 + [H],4.929
C-H,CC#CCSC(=O)Cc1c[c]c([N+](=O)[O-])cc1 + [H],5.011

CC(=O)CC(=O)SCCl

bond,radicals formed,bond dissociation enthalpy (eV)
C-C,[CH3] + O=[C]CC(=O)SCCl,3.734
C-C,C[C]=O + [CH2]C(=O)SCCl,3.341
C-C,[CH2]C(C)=O + O=[C]SCCl,3.288
C-S,CC(=O)C[C]=O + [S]CCl,3.256
C-S,CC(=O)CC(=O)[S] + [CH2]Cl,3.186
C-Cl,[CH2]SC(=O)CC(C)=O + [Cl],3.275
C-H,[CH2]C(=O)CC(=O)SCCl + [H],4.171
C-H,CC(=O)[CH]C(=O)SCCl + [H],3.983
C-H,CC(=O)CC(=O)S[CH]Cl + [H],4.128

CC(=O)CC(=O)SC[SiH3]

bond,radicals formed,bond dissociation enthalpy (eV)
C-C,[CH3] + O=[C]CC(=O)SC[SiH3],3.717
C-C,C[C]=O + [CH2]C(=O)SC[SiH3],3.342
C-C,[CH2]C(C)=O + O=[C]SC[SiH3],3.313
C-S,CC(=O)C[C]=O + [SiH3]C[S],3.210
C-S,CC(=O)CC(=O)[S] + [CH2][SiH3],3.298
C-Si,[CH2]SC(=O)CC(C)=O + [SiH3],3.512
C-H,[CH2]C(=O)CC(=O)SC[SiH3] + [H],4.185
C-H,CC(=O)[CH]C(=O)SC[SiH3] + [H],3.960
C-H,CC(=O)CC(=O)S[CH][SiH3] + [H],3.961
Si-H,CC(=O)CC(=O)SC[SiH2] + [H],3.991

CC(=O)CCC(=O)SC[N+](=O)[O-]

bond,radicals formed,bond dissociation enthalpy (eV)
C-C,[CH3] + O=[C]CCC(=O)SC[N+](=O)[O-],3.748
C-C,C[C]=O + [CH2]CC(=O)SC[N+](=O)[O-],3.715
C-C,[CH2]C(C)=O + [CH2]C(=O)SC[N+](=O)[O-],3.535
C-C,[CH2]CC(C)=O + O=[C]SC[N+](=O)[O-],3.758
C-S,CC(=O)CC[C]=O + O=[N+]([O-])C[S],3.341
C-S,CC(=O)CCC(=O)[S] + [CH2][N+](=O)[O-],3.240
C-H,[CH2]C(=O)CCC(=O)SC[N+](=O)[O-] + [H],4.188
C-H,CC(=O)[CH]CC(=O)SC[N+](=O)[O-] + [H],4.119
C-H,CC(=O)C[CH]C(=O)SC[N+](=O)[O-] + [H],4.090
C-H,CC(=O)CCC(=O)S[CH][N+](=O)[O-] + [H],4.054
C-N,[CH2]SC(=O)CCC(C)=O + O=[N+][O-],2.264